# Calculated enthalpies of isomers (isolated molecules, 298.15 K)

## C10H6F3NO4 (±0.8 kcal/mol)

isomer	enthalpy above the lowest of these (kcal/mol)
COC(=O)c1ccc(C#N)c(O)c1OC(F)(F)F	0.0
O=C(CC(=O)C(F)(F)F)c1ccc([N+](=O)[O-])cc1	65.5
O=C=C(COC(F)(F)F)c1ccc([N+](=O)[O-])cc1	73.9

## C17H19N3O3 (±0.3 kcal/mol)

isomer	enthalpy above the lowest of these (kcal/mol)
COC(=O)[C@@]1(N)CC[C@H](C(=O)Nc2cccc3cnccc23)C1	0.0
COC(=O)[C@@]1(N)CC[C@@H](C(=O)Nc2cccc3cnccc23)C1	2.9

## C3H2F4N4O (±0.5 kcal/mol)

isomer	enthalpy above the lowest of these (kcal/mol)
Fc1nnc(NNC(F)(F)F)o1	0.0
FC(F)NC(F)(F)c1nnno1	9.2